Conformers, calculated (gas phase, atoms numbered as in the SMILES, hydrogens last, ±0.004 eV)

CN(CC(=O)O)c1cnnnc1N(C)C1C[C@@H]2CCNCC[C@H]2C1

| conformer | shape | ΔE (eV) |
| --- | --- | --- |
| 1 | C1-N2-C3-C4 -68°; N2-C3-C4-O5 -7°; C3-C4-O6-H30 178°; C1-N2-C7-C8 8°; N11-C12-N13-C14 12° | 0.000 |
| 2 | C1-N2-C3-C4 -68°; N2-C3-C4-O5 0°; C3-C4-O6-H30 180°; C1-N2-C7-C8 132°; N11-C12-N13-C14 -8° | 0.000 |
| 3 | C1-N2-C3-C4 87°; N2-C3-C4-O5 -111°; C3-C4-O6-H30 2°; C1-N2-C7-C8 10°; N11-C12-N13-C14 59° | 0.015 |
| 4 | C1-N2-C3-C4 77°; N2-C3-C4-O5 167°; C3-C4-O6-H30 179°; C1-N2-C7-C8 -139°; N11-C12-N13-C14 -121° | 0.055 |
| 5 | C1-N2-C3-C4 74°; N2-C3-C4-O5 169°; C3-C4-O6-H30 179°; C1-N2-C7-C8 -136°; N11-C12-N13-C14 -130° | 0.104 |

CN(CC(=O)O)c1cnnnc1N(C)[C@@H]1C[C@H]2CCNCC[C@H]2C1

| conformer | shape | ΔE (eV) |
| --- | --- | --- |
| 1 | C1-N2-C3-C4 71°; N2-C3-C4-O5 8°; C3-C4-O6-H30 -179°; C1-N2-C7-C8 7°; N11-C12-N13-C14 7° | 0.000 |
| 2 | C1-N2-C3-C4 66°; N2-C3-C4-O5 8°; C3-C4-O6-H30 -178°; C1-N2-C7-C8 -8°; N11-C12-N13-C14 -10° | 0.009 |
| 3 | C1-N2-C3-C4 70°; N2-C3-C4-O5 13°; C3-C4-O6-H30 -177°; C1-N2-C7-C8 119°; N11-C12-N13-C14 -5° | 0.080 |
| 4 | C1-N2-C3-C4 -64°; N2-C3-C4-O5 154°; C3-C4-O6-H30 -177°; C1-N2-C7-C8 8°; N11-C12-N13-C14 11° | 0.109 |
| 5 | C1-N2-C3-C4 70°; N2-C3-C4-O5 15°; C3-C4-O6-H30 -177°; C1-N2-C7-C8 120°; N11-C12-N13-C14 -5° | 0.151 |